## Calculated conformers (gas phase, atoms numbered as in the SMILES, hydrogens last, machine-learned potential, ±0.1 kcal/mol)

### CN/C(=N\O)c1snnc1C(N)=O

| conformer | shape | ΔE (kcal/mol) |
| --- | --- | --- |
| 1 | C1-N2-C3-N4 22°; C3-N4-O5-H18 -178°; N2-C3-C6-S7 -170°; N9-C10-C11-N12 -3°; C10-C11-N12-H19 2°; hydrogen bond N2-H···O13 1.74 Å | 0.00 |
| 2 | C1-N2-C3-N4 166°; C3-N4-O5-H18 -174°; N2-C3-C6-S7 -105°; N9-C10-C11-N12 -1°; C10-C11-N12-H19 -178° | 1.82 |
| 3 | C1-N2-C3-N4 -83°; C3-N4-O5-H18 -11°; N2-C3-C6-S7 -168°; N9-C10-C11-N12 6°; C10-C11-N12-H19 -177°; hydrogen bond N2-H···O13 1.82 Å | 3.77 |

### CN/C(=N\c1n[nH]nc1C)c1cccc(Oc2cnns2)c1

| conformer | shape | ΔE (kcal/mol) |
| --- | --- | --- |
| 1 | C1-N2-C3-N4 -160°; C3-N4-C5-N6 -6°; N2-C3-C11-C12 -142°; C14-C15-O16-C17 122°; C15-O16-C17-C18 168°; hydrogen bond N2-H···N6 1.91 Å | 0.00 |
| 2 | C1-N2-C3-N4 161°; C3-N4-C5-N6 6°; N2-C3-C11-C12 -43°; C14-C15-O16-C17 -136°; C15-O16-C17-C18 15°; hydrogen bond N2-H···N6 1.91 Å | 0.37 |
| 3 | C1-N2-C3-N4 -159°; C3-N4-C5-N6 -7°; N2-C3-C11-C12 -142°; C14-C15-O16-C17 113°; C15-O16-C17-C18 -11°; hydrogen bond N2-H···N6 1.91 Å | 0.60 |
| 4 | C1-N2-C3-N4 149°; C3-N4-C5-N6 8°; N2-C3-C11-C12 -43°; C14-C15-O16-C17 -128°; C15-O16-C17-C18 -169°; hydrogen bond N2-H···N6 1.93 Å | 0.71 |

### CNC(=O)[C@H](NCS(N)(=O)=O)Nc1cc(Cl)ccc1N

| conformer | shape | ΔE (kcal/mol) |
| --- | --- | --- |
| 1 | C1-N2-C3-O4 -1°; N2-C3-C5-N6 -97°; C3-C5-N6-C7 59°; C5-N6-C7-S8 65°; N6-C7-S8-N9 56°; hydrogen bond N2-H···O10 2.17 Å | 0.00 |
| 2 | C1-N2-C3-O4 -1°; N2-C3-C5-N6 -20°; C3-C5-N6-C7 -77°; C5-N6-C7-S8 161°; N6-C7-S8-N9 -60°; hydrogen bond N12-H···O4 2.15 Å; hydrogen bond N20-H···O4 2.20 Å | 0.37 |
| 3 | C1-N2-C3-O4 2°; N2-C3-C5-N6 -28°; C3-C5-N6-C7 129°; C5-N6-C7-S8 -124°; N6-C7-S8-N9 170°; hydrogen bond N2-H···O10 2.18 Å; hydrogen bond N12-H···O4 2.11 Å; hydrogen bond N20-H···O4 2.21 Å | 1.61 |
| 4 | C1-N2-C3-O4 -5°; N2-C3-C5-N6 6°; C3-C5-N6-C7 83°; C5-N6-C7-S8 80°; N6-C7-S8-N9 174° | 4.42 |
| 5 | C1-N2-C3-O4 -176°; N2-C3-C5-N6 -156°; C3-C5-N6-C7 58°; C5-N6-C7-S8 58°; N6-C7-S8-N9 168° | 5.58 |

### CNC(=O)[C@H](O)C[C@H]1CS[C@@H](C(=O)O[C@@H](C=O)SC)C1

| conformer | shape | ΔE (kcal/mol) |
| --- | --- | --- |
| 1 | C1-N2-C3-O4 -3°; N2-C3-C5-O6 12°; C3-C5-O6-H26 81°; C3-C5-C7-C8 -175°; C5-C7-C8-C9 62° | 0.00 |
| 2 | C1-N2-C3-O4 4°; N2-C3-C5-O6 -4°; C3-C5-O6-H26 -88°; C3-C5-C7-C8 -172°; C5-C7-C8-C9 63° | 0.49 |
| 3 | C1-N2-C3-O4 2°; N2-C3-C5-O6 -171°; C3-C5-O6-H26 -6°; C3-C5-C7-C8 173°; C5-C7-C8-C9 59°; hydrogen bond O6-H···O4 1.95 Å | 0.71 |
| 4 | C1-N2-C3-O4 3°; N2-C3-C5-O6 -16°; C3-C5-O6-H26 -65°; C3-C5-C7-C8 77°; C5-C7-C8-C9 -46° | 0.80 |
| 5 | C1-N2-C3-O4 3°; N2-C3-C5-O6 15°; C3-C5-O6-H26 -173°; C3-C5-C7-C8 -60°; C5-C7-C8-C9 -176° | 1.56 |

### CNC(=O)[C@H](c1cccnn1)[C@]12CC[C@H](S(=O)(=O)CCN)[C@H]1C2

| conformer | shape | ΔE (kcal/mol) |
| --- | --- | --- |
| 1 | C1-N2-C3-O4 4°; N2-C3-C5-C6 170°; C3-C5-C6-C7 -48°; C3-C5-C12-C13 47°; C14-C15-S16-O17 58°; hydrogen bond N2-H···O18 1.94 Å; hydrogen bond N21-H···O17 2.27 Å | 0.00 |
| 2 | C1-N2-C3-O4 1°; N2-C3-C5-C6 31°; C3-C5-C6-C7 140°; C3-C5-C12-C13 -77°; C14-C15-S16-O17 57°; hydrogen bond N2-H···N11 1.98 Å | 0.37 |
| 3 | C1-N2-C3-O4 3°; N2-C3-C5-C6 48°; C3-C5-C6-C7 122°; C3-C5-C12-C13 -178°; C14-C15-S16-O17 56°; hydrogen bond N2-H···N11 2.05 Å; hydrogen bond N21-H···O17 2.28 Å | 0.88 |
| 4 | C1-N2-C3-O4 8°; N2-C3-C5-C6 -165°; C3-C5-C6-C7 -49°; C3-C5-C12-C13 47°; C14-C15-S16-O17 -15° | 1.68 |
| 5 | C1-N2-C3-O4 -8°; N2-C3-C5-C6 -81°; C3-C5-C6-C7 -74°; C3-C5-C12-C13 -177°; C14-C15-S16-O17 -25° | 2.51 |

### CNC(=O)[C@H](c1cccnn1)[C@]12CC[C@@H](S(=O)(=O)CCN)[C@H]1C2

| conformer | shape | ΔE (kcal/mol) |
| --- | --- | --- |
| 1 | C1-N2-C3-O4 -1°; N2-C3-C5-C6 -115°; C3-C5-C6-C7 -61°; C3-C5-C12-C13 -179°; C14-C15-S16-O17 57°; hydrogen bond N21-H···O18 2.25 Å | 0.00 |
| 2 | C1-N2-C3-O4 4°; N2-C3-C5-C6 45°; C3-C5-C6-C7 119°; C3-C5-C12-C13 -173°; C14-C15-S16-O17 -73°; hydrogen bond N2-H···N11 2.04 Å | 0.46 |
| 3 | C1-N2-C3-O4 3°; N2-C3-C5-C6 47°; C3-C5-C6-C7 115°; C3-C5-C12-C13 -175°; C14-C15-S16-O17 46°; hydrogen bond N2-H···N11 2.08 Å; hydrogen bond N21-H···O17 2.25 Å | 0.66 |
| 4 | C1-N2-C3-O4 -1°; N2-C3-C5-C6 -122°; C3-C5-C6-C7 -59°; C3-C5-C12-C13 -175°; C14-C15-S16-O17 -179° | 0.88 |
| 5 | C1-N2-C3-O4 0°; N2-C3-C5-C6 -53°; C3-C5-C6-C7 -65°; C3-C5-C12-C13 64°; C14-C15-S16-O17 -75° | 3.02 |